Computed reaction enthalpies from bond strengths (gas phase, 298.15 K, bond dissociation enthalpies in kcal/mol, machine-learned potential, ±0.5 kcal/mol)

C=CC=NOC(C)=O + N (ammonia) -> CN (methylamine) + C=CC=NOC=O; broken C-C in C=CC=NOC(C)=O 92.4, N-H in N (ammonia) 107.2; formed C-N in CN (methylamine) 84.2, C-H in C=CC=NOC=O 98.6; ΔH 199.6 - 182.8 = 16.8 kcal/mol

COC(C)Br + N (ammonia) -> CON + CCBr (bromoethane); broken O-C in COC(C)Br 89.0, N-H in N (ammonia) 107.2; formed O-N in CON 55.3, C-H in CCBr (bromoethane) 98.6; ΔH 196.2 - 153.9 = 42.3 kcal/mol

CCCC#CCBr + N (ammonia) -> NBr + CC#CCCC; broken Br-C in CCCC#CCBr 57.2, N-H in N (ammonia) 107.2; formed Br-N in NBr 52.1, C-H in CC#CCCC 90.7; ΔH 164.4 - 142.8 = 21.6 kcal/mol

N#CCNC(=O)CCN + OO (hydrogen peroxide) -> N#CO + NCCC(=O)NCO; broken C-C in N#CCNC(=O)CCN 110.7, O-O in OO (hydrogen peroxide) 50.1; formed C-O in N#CO 117.6, C-O in NCCC(=O)NCO 92.4; ΔH 160.8 - 210.0 = -49.2 kcal/mol